## Calculated effects of one substituent (isolated molecules, 298.15 K, ±2 kJ/mol)

### Addition of methanol to the carbonyl group with CO

substituent	molecule	product	reaction enthalpy (kJ/mol)
nitro	C#CCC(=O)C[N+](=O)[O-]	C#CCC(O)(C[N+](=O)[O-])OC	-63.2
methoxycarbonyl	C#CCC(=O)CC(=O)OC	C#CCC(O)(CC(=O)OC)OC	-54.1
acetoxy	C#CCC(=O)COC(C)=O	C#CCC(O)(COC(C)=O)OC	-54.0
methoxy	C#CCC(=O)COC	C#CCC(O)(COC)OC	-52.7
phenyl	C#CCC(=O)Cc1ccccc1	C#CCC(O)(Cc1ccccc1)OC	-47.0
benzyl	C#CCC(=O)CCc1ccccc1	C#CCC(O)(CCc1ccccc1)OC	-44.8
aminomethyl	C#CCC(=O)CCN	C#CCC(O)(CCN)OC	-36.7
tert-butyl	C#CCC(=O)CC(C)(C)C	C#CCC(O)(CC(C)(C)C)OC	-31.8

### Bond dissociation enthalpy

substituent	molecule	product	bond dissociation enthalpy (kJ/mol)
methoxycarbonyl	COC(=O)CC(C)COC(C)=O	[CH2]C(COC(C)=O)CC(=O)OC + [H]	426.9
methoxy	COCC(C)COC(C)=O	[CH2]C(COC)COC(C)=O + [H]	426.9
formyl	CC(=O)OCC(C)CC=O	[CH2]C(CC=O)COC(C)=O + [H]	427.2
cyano	CC(=O)OCC(C)CC#N	[CH2]C(CC#N)COC(C)=O + [H]	427.6
vinyl	C=CCC(C)COC(C)=O	[CH2]C(CC=C)COC(C)=O + [H]	428.0
chloro	CC(=O)OCC(C)CCl	[CH2]C(CCl)COC(C)=O + [H]	428.3
acetoxy	CC(=O)OCC(C)COC(C)=O	[CH2]C(COC(C)=O)COC(C)=O + [H]	428.6
methylsulfonyl	CC(=O)OCC(C)CS(C)(=O)=O	[CH2]C(COC(C)=O)CS(C)(=O)=O + [H]	430.5

substituent	molecule	product	bond dissociation enthalpy (kJ/mol)
cyano	CSN1CCC(C#N)CC1=O	CSN1CC[C](C#N)CC1=O + [H]	378.6
dimethylamino	CSN1CCC(N(C)C)CC1=O	CSN1CC[C](N(C)C)CC1=O + [H]	383.2
cyclopropyl	CSN1CCC(C2CC2)CC1=O	CSN1CC[C](C2CC2)CC1=O + [H]	401.9
benzyl	CSN1CCC(Cc2ccccc2)CC1=O	CSN1CC[C](Cc2ccccc2)CC1=O + [H]	404.0
methyl	CSN1CCC(C)CC1=O	CSN1CC[C](C)CC1=O + [H]	407.4
aminomethyl	CSN1CCC(CN)CC1=O	CSN1CC[C](CN)CC1=O + [H]	408.4
hydroxymethyl	CSN1CCC(CO)CC1=O	CSN1CC[C](CO)CC1=O + [H]	410.7
trifluoromethyl	CSN1CCC(C(F)(F)F)CC1=O	CSN1CC[C](C(F)(F)F)CC1=O + [H]	415.5